Enthalpies of isomers, computed (gas phase, 298.15 K):

C12H13NO3 (±0.011 eV)

isomer                                  ΔH relative to the lowest isomer listed (eV)
Cc1ccc([C@@H]2C(=O)N[C@H]2CC(=O)O)cc1   0.020
Cc1ccc([C@@H]2C(=O)N[C@@H]2CC(=O)O)cc1  0.000

C10H12N2O4 (±0.011 eV)

isomer                              ΔH relative to the lowest isomer listed (eV)
CO/C(Cc1ccc([N+](=O)[O-])cc1)=N\CO  0.180
CO/C(Cc1ccc([N+](=O)[O-])cc1)=N/CO  0.000

C4H5NO4 (±0.008 eV)

isomer                    ΔH relative to the lowest isomer listed (eV)
O=C(/C=C\CO)[N+](=O)[O-]  0.054
O=C(/C=C/CO)[N+](=O)[O-]  0.000

C11H25N5O2 (±0.012 eV)

isomer                                       ΔH relative to the lowest isomer listed (eV)
CCO[C@@]1(NC)NCC[C@@H](/C=N/O)[C@H]1N(C)CN   0.355
CCO[C@@]1(NC)NCC[C@@H](/C=N/O)[C@@H]1N(C)CN  0.191
CCO[C@@]1(NC)NCC[C@@H](/C=N\O)[C@@H]1N(C)CN  0.135
CCO[C@@]1(NC)NCC[C@H](/C=N/O)[C@H]1N(C)CN    0.000

C11H11FO (±0.01 eV)

isomer                   ΔH relative to the lowest isomer listed (eV)
CCC(=O)/C=C\c1ccc(F)cc1  0.209
CCC(=O)/C=C/c1ccc(F)cc1  0.000

C6H9FO4 (±0.02 eV)

isomer                    ΔH relative to the lowest isomer listed (eV)
O=C(OCCF)OC[C@@H]1CO1     2.443
CC(=O)COC(=O)OCCF         1.202
COC(=O)[C@@H](F)COC(C)=O  0.907
COC(=O)C[C@@H](F)CC(=O)O  0.359
CC(=O)O[C@@H](F)CCC(=O)O  0.000

C12H22F2N2S (±0.012 eV)

isomer                                         ΔH relative to the lowest isomer listed (eV)
NN[C@@H]1CCSC[C@@H](C[C@H]2CC[C@H]2C(F)F)C1    0.099
NN[C@@H]1CCSC[C@H](C[C@@H]2CC[C@@H]2C(F)F)C1   0.069
NN[C@@H]1CCSC[C@@H](C[C@@H]2CC[C@@H]2C(F)F)C1  0.053
NN[C@@H]1CCSC[C@@H](C[C@H]2CC[C@@H]2C(F)F)C1   0.000

C9H17NO2 (±0.01 eV)

isomer                       ΔH relative to the lowest isomer listed (eV)
CC(=O)N[C@@H]1CCCC[C@@H]1CO  0.032
CC(=O)N[C@@H]1CCCC[C@H]1CO   0.000